Proton affinities of CNc1ccc2ccccc2c1, computed (gas phase, 298.15 K, ±2 kJ/mol)

| ion formed | atom | proton affinity (kJ/mol) |
| --- | --- | --- |
| C[NH2+]c1ccc2ccccc2c1 | N | 917.5 |